**Calculated enthalpies of isomers (isolated molecules, 298.15 K)**

**C12H13N5O2 (±0.8 kcal/mol)**

isomer,ΔH relative to the lowest isomer listed (kcal/mol)
N#CN1CC[C@H](NC(=O)N2COc3ccncc32)C1,0.0
NNc1ccc(NC(=O)c2cnccn2)c(CO)c1,1.0
Nc1c(/C=N/O)cncc1NCOc1ccccn1,17.0
O=C(Oc1ccnnn1)n1cc2c(n1)CCCCC2,29.1

**C11H14N2O (±0.2 kcal/mol)**

isomer,ΔH relative to the lowest isomer listed (kcal/mol)
NCc1cccc(/C=C\CC(N)=O)c1,0.0
NCc1cccc(/C=C/CC(N)=O)c1,1.1

**C5H9ClO2S (±0.19 kcal/mol)**

isomer,ΔH relative to the lowest isomer listed (kcal/mol)
CS(=O)(=O)[C@H]1C[C@@H]1CCl,0.0
CS(=O)(=O)[C@H]1C[C@H]1CCl,1.2

**C9H9NO6S (±0.7 kcal/mol)**

isomer,ΔH relative to the lowest isomer listed (kcal/mol)
O=C(O)CNS(=O)(=O)c1cccc(C(=O)O)c1,0.0
CS(=O)(=O)c1cccc(C(=O)OC[N+](=O)[O-])c1,84.7
CS(=O)(=O)COC(=O)c1cccc([N+](=O)[O-])c1,86.4

**C12H20N4OS2 (±0.8 kcal/mol)**

isomer,ΔH relative to the lowest isomer listed (kcal/mol)
CC(=O)Nc1scnc1C[C@H](C)[C@]1(N)CNCSC1,0.0
CC[C@]1([C@H](C)c2nnsn2)CCCS[C@H]1NC(C)=O,9.6
CS[C@]1(NC(=O)c2cc[nH]c2)CNCSC[C@H]1CN,12.9
CSc1n[nH]c(C[C@]23CCC[C@H]2CC[C@H](NO)S3)n1,39.1
OCCSc1[nH]nnc1N/C=C(\S)C1CCCCC1,39.2
C1C[C@H](OCc2nnns2)CC[C@@H]2CSCC[C@@H]2N1,54.3
C=C(SC)c1nnc(CSC)nc1N(C)CCCO,54.9
CSc1scc2c1[C@H](CN)C[C@@H]2NCNC/C=N/O,63.8

**C13H26N2S (±0.7 kcal/mol)**

isomer,ΔH relative to the lowest isomer listed (kcal/mol)
CC(C)(C)[C@]12C[C@@H](CN)C[C@H]1[C@@H](S)CCN2,0.0
CC(C)N1CCC[C@H]1NC[C@H]1CCCCS1,6.5
C1CCCC(NC[C@H]2CSCCCN2)CC1,10.1

**C12H23F3Si (±0.3 kcal/mol)**

isomer,ΔH relative to the lowest isomer listed (kcal/mol)
CC[C@H]1CC[C@H](C(F)(F)F)C[C@@H]1[Si](C)(C)C,0.0
CC[C@H]1CC[C@@H](C(F)(F)F)C[C@H]1[Si](C)(C)C,0.5
CC[C@H]1CC[C@H](C(F)(F)F)C[C@H]1[Si](C)(C)C,1.1
CC[C@H]1CC[C@@H](C(F)(F)F)C[C@@H]1[Si](C)(C)C,1.8

**C11H11NO3 (±0.2 kcal/mol)**

isomer,ΔH relative to the lowest isomer listed (kcal/mol)
C=C(CO/C=C/C(=O)O)c1ccncc1,0.0
C=C(CO/C=C\C(=O)O)c1ccncc1,3.7